**Bond dissociation enthalpies, computed (isolated molecules, 298.15 K, some bonds left out, ±0.02 eV)**

NC(Cl)C1(C=NO)CCNCO1

bond	radicals formed	bond dissociation enthalpy (eV)
N-O	[N]=CC1(C(N)Cl)CCNCO1 + hydroxyl radical ([OH])	2.646
C-C	N[CH]Cl + ON=C[C]1CCNCO1	2.984
C-Cl	N[CH]C1(C=NO)CCNCO1 + chlorine atom ([Cl])	3.613
O-H	NC(Cl)C1(C=N[O])CCNCO1 + hydrogen atom ([H])	3.761
C-C	NC(Cl)[C]1CCNCO1 + [CH]=NO	3.814
C-N	amino radical ([NH2]) + ON=CC1([CH]Cl)CCNCO1	3.943
C-H	N[C](Cl)C1(C=NO)CCNCO1 + hydrogen atom ([H])	4.069
C-H	NC(Cl)C1(C=NO)C[CH]NCO1 + hydrogen atom ([H])	4.204
N-H	NC(Cl)C1(C=NO)CC[N]CO1 + hydrogen atom ([H])	4.279
C-H	NC(Cl)C1(C=NO)CCN[CH]O1 + hydrogen atom ([H])	4.291
C-H	NC(Cl)C1([C]=NO)CCNCO1 + hydrogen atom ([H])	4.633
N-H	[NH]C(Cl)C1(C=NO)CCNCO1 + hydrogen atom ([H])	4.640

N#CC1CCC1CCO

bond	radicals formed	bond dissociation enthalpy (eV)
C-C	[CH2]C1CCC1C#N + [CH2]O	3.769
C-H	N#C[C]1CCC1CCO + hydrogen atom ([H])	4.033
C-C	N#CC1[CH]CC1 + [CH2]CO	4.056
C-O	[CH2]CC1CCC1C#N + hydroxyl radical ([OH])	4.129
C-H	N#CC1CCC1C[CH]O + hydrogen atom ([H])	4.139
C-H	N#CC1CC[C]1CCO + hydrogen atom ([H])	4.300
C-H	N#CC1CCC1[CH]CO + hydrogen atom ([H])	4.310
C-H	N#CC1C[CH]C1CCO + hydrogen atom ([H])	4.373
C-H	N#CC1[CH]CC1CCO + hydrogen atom ([H])	4.420
O-H	N#CC1CCC1CC[O] + hydrogen atom ([H])	4.593
C-C	[C]#N + OCCC1[CH]CC1	5.395